**Calculated geometry (gas phase, Å, at the energy minimum)**

39
C14H22BrNSi
H -2.54 0.16 1.98
C -1.86 1.45 -2.36
C 0.95 -1.04 -0.88
N 3.60 0.18 -0.11
C 0.98 0.73 3.38
H 3.26 -0.30 -2.10
C -1.54 0.31 2.37
H -2.31 1.01 -4.41
H -2.26 -1.18 -1.74
C 0.84 0.01 2.21
H -1.85 2.53 -2.41
H -1.61 -0.35 -3.53
Si -0.64 -1.20 0.09
H 0.87 -1.63 -1.80
H -1.04 -3.60 -0.39
H 3.48 0.96 0.53
Br 2.73 1.04 4.06
C -0.44 -0.21 1.68
C -1.38 1.03 3.55
H 3.21 1.44 -1.80
H -2.27 1.57 -0.33
C -2.15 -0.57 -0.84
H -1.83 -3.12 1.11
H 1.72 -1.53 -0.28
C -2.11 0.89 -1.17
H 1.72 -0.36 1.70
H -0.09 -3.40 1.09
C -1.59 0.73 -3.64
C 2.94 0.46 -1.38
H -3.02 -0.78 -0.22
H -2.24 1.42 4.07
C -0.93 -3.00 0.51
H -0.60 1.01 -4.03
H 1.14 1.08 -0.42
H 0.94 0.74 -2.11
C -0.11 1.25 4.07
H 0.04 1.80 4.98
H 4.60 0.06 -0.24
C 1.43 0.38 -1.21

Structure: C/C=C\C[Si@@](C)(CCCN)c1cccc(Br)c1

15
C5H9N
H -1.88 1.54 -1.97
H -0.19 -2.19 1.23
H 0.02 -0.08 -2.60
C -0.16 -1.21 1.68
C 0.24 -0.45 -0.58
H 0.76 -1.39 -0.76
H -1.04 1.87 -0.45
H 1.98 -0.99 1.20
C 1.13 -0.49 1.66
H 1.37 0.21 2.45
C -0.90 1.60 -1.49
C -0.18 0.30 -1.61
H -0.35 2.39 -1.99
N 0.04 -0.07 0.77
H -0.87 -1.04 2.47

Structure: C/C=C\N1CC1

30
C9H18N2O
C 1.10 1.27 2.96
H 1.85 0.25 -0.97
H -0.56 2.65 -1.43
C -0.44 1.69 0.97
C -0.12 1.65 -1.42
H -1.38 0.90 -2.97
C -0.20 1.61 2.29
H 0.54 -1.18 1.37
H -1.42 2.05 0.66
H -0.41 -3.99 -1.69
H -2.08 0.75 -1.37
H 0.73 1.68 -2.11
H 2.10 0.50 0.74
C 1.34 0.29 -0.00
H -1.43 -1.43 -2.38
O 0.07 -3.51 -1.02
H -1.42 -0.85 0.15
C -1.14 0.64 -1.93
H 1.93 1.83 2.51
C 0.71 -1.07 0.29
H 1.06 1.54 4.01
H 0.26 -0.96 -2.36
H -0.93 -3.06 0.59
H 1.42 -1.84 -0.00
C -0.62 -1.34 -0.42
H -1.03 1.87 2.93
H 1.36 0.21 2.90
N -0.99 -2.76 -0.38
N 0.41 1.41 -0.09
C -0.70 -0.82 -1.85

Structure: C/C=C\N1CCC[C@@H](NO)CC1

27
C11H6F3N5O2
C 2.70 0.56 -0.11
C 1.25 0.94 1.60
F 0.86 0.85 3.91
N 2.63 -1.60 -2.84
F 1.84 2.60 3.16
C 0.93 1.69 2.88
H -1.54 -2.52 -2.02
H -0.17 0.22 -2.47
C -1.91 0.27 1.24
O -3.05 -0.03 1.82
C -0.87 -1.70 -1.78
N 2.41 1.21 1.01
C 0.36 0.02 1.09
N -3.35 1.26 0.11
H 3.65 0.79 -0.58
N -2.00 1.05 0.21
C 2.28 -1.07 -1.87
N -4.00 0.68 0.99
H -0.19 -1.05 -3.70
C -0.31 -1.71 -0.57
H -0.56 -2.50 0.13
F -0.25 2.31 2.78
O -0.82 -0.24 1.78
H -1.69 -0.31 -3.17
C 1.86 -0.39 -0.68
C 0.63 -0.70 -0.07
C -0.71 -0.65 -2.83

Structure: C/C=C\c1c(C#N)cnc(C(F)(F)F)c1Oc1nnno1

24
C10H9N3O2
C 1.58 0.04 1.38
C 3.00 0.46 1.65
H -2.55 -1.19 -0.01
C -0.30 -0.27 -0.13
C -2.10 0.29 -1.74
H 4.30 0.60 3.19
N 3.37 0.34 2.94
H -3.64 -0.13 -3.17
C -0.89 -0.22 -1.47
N 2.20 0.89 -2.08
C -1.01 -0.74 0.98
H -2.00 -0.07 -3.85
O -2.28 -1.18 0.92
O 3.72 0.87 0.76
H -0.94 -1.14 3.08
C 1.77 0.57 -1.06
H -0.27 -0.57 -2.28
C 1.04 0.11 0.09
N 0.87 -0.39 2.42
H -2.69 0.72 -0.94
H -2.84 1.42 -3.40
H 2.71 -0.01 3.61
C -0.38 -0.78 2.23
C -2.67 0.38 -3.12

Structure: C/C=C/c1c(O)cnc(C(N)=O)c1C#N

26
C11H13NO
C -0.66 -0.74 -0.54
N 0.01 -1.12 3.60
H -1.62 -2.63 2.14
C 0.48 -0.06 1.48
H 1.51 4.32 -0.86
H 2.41 3.08 -1.73
C 0.25 0.12 0.12
C -1.31 -1.73 0.22
H 1.33 0.96 -1.60
H 0.93 2.59 0.94
C -0.19 -1.03 2.23
H 2.99 3.68 -0.17
H -2.01 -2.39 -0.26
H -1.31 -2.69 -2.48
H -1.82 -1.51 -3.71
H 0.87 -0.74 3.93
H -0.20 -2.02 4.00
C 1.31 2.35 -0.04
C 2.10 3.41 -0.74
C -1.10 -1.87 1.58
C 1.01 1.17 -0.59
H -2.79 -1.75 -2.25
C -0.99 -0.61 -1.98
O -0.65 0.36 -2.64
H 1.21 0.57 1.97
C -1.77 -1.72 -2.64

Structure: C/C=C/c1cc(N)ccc1C(C)=O